## Conformers of CC(=O)NCNC(=O)[C@H](N)C=O, computed (isolated molecules, atoms numbered as in the SMILES, hydrogens last, machine-learned potential, ±0.004 eV)

conformer: shape, ΔE (eV)
1: C1-C2-N4-C5 -174°; C2-N4-C5-N6 74°; N4-C5-N6-C7 69°; C5-N6-C7-O8 5°; N6-C7-C9-N10 10°; hydrogen bond N10-H···O12 2.17 Å, 0.000
2: C1-C2-N4-C5 173°; C2-N4-C5-N6 -75°; N4-C5-N6-C7 -72°; C5-N6-C7-O8 -5°; N6-C7-C9-N10 3°; hydrogen bond N10-H···O12 2.16 Å, 0.003
3: C1-C2-N4-C5 171°; C2-N4-C5-N6 -75°; N4-C5-N6-C7 -72°; C5-N6-C7-O8 -4°; N6-C7-C9-N10 3°; hydrogen bond N10-H···O12 2.16 Å, 0.003
4: C1-C2-N4-C5 170°; C2-N4-C5-N6 -73°; N4-C5-N6-C7 -70°; C5-N6-C7-O8 -5°; N6-C7-C9-N10 3°; hydrogen bond N10-H···O12 2.16 Å, 0.006